# Heats of reaction, calculated (gas phase, 298.15 K, machine-learned potential, ±0.03 eV)

reaction: heat of reaction (eV) | Gibbs energy of reaction (eV) | log10 K
CC(=O)NCC#N + chlorine, ClCl ⇌ CC(=O)NC(Cl)C#N + hydrogen chloride, Cl: -1.104 | -1.080 | 18.2
CC(=O)NCC#N + water, O ⇌ CC(=O)NCC(N)=O: -0.999 | -0.479 | 8.1
CC(=O)NCC#N + chlorine, ClCl ⇌ N#CCNC(=O)CCl + hydrogen chloride, Cl: -1.136 | -1.089 | 18.4
CC(=O)NCC#N + methane, C ⇌ acetonitrile, CC#N + N-methylacetamide, CNC(C)=O: -0.045 | -0.121 | 2.0
CC(=O)NCC#N + water, O ⇌ acetic acid, CC(=O)O + N#CCN: 0.122 | 0.085 | -1.4
Nc1cnccc1[N+](=O)[O-] + nitric acid, O[N+](=O)[O-] ⇌ Nc1cncc([N+](=O)[O-])c1[N+](=O)[O-] + water, O: -0.785 | -0.716 | 12.1
Nc1cnccc1[N+](=O)[O-] + chlorine, ClCl ⇌ Nc1c([N+](=O)[O-])ccnc1Cl + hydrogen chloride, Cl: -1.360 | -1.345 | 22.7
Nc1cnccc1[N+](=O)[O-] + 3 hydrogen, [H][H] ⇌ Nc1ccncc1N + 2 water, O: -4.850 | -4.704 | 79.5
Nc1cnccc1[N+](=O)[O-] + chlorine, ClCl ⇌ Nc1cnc(Cl)cc1[N+](=O)[O-] + hydrogen chloride, Cl: -1.242 | -1.218 | 20.6
Nc1cnccc1[N+](=O)[O-] + nitric acid, O[N+](=O)[O-] ⇌ Nc1cnc([N+](=O)[O-])cc1[N+](=O)[O-] + water, O: -1.201 | -1.157 | 19.6
C[Si](C)(C)n1cnnn1 + nitric acid, O[N+](=O)[O-] ⇌ C[Si](C)(C)n1nnnc1[N+](=O)[O-] + water, O: -0.868 | -0.785 | 13.3
C[Si](C)(C)n1cnnn1 + chlorine, ClCl ⇌ C[Si](C)(CCl)n1cnnn1 + hydrogen chloride, Cl: -1.070 | -1.047 | 17.7
C[Si](C)(C)n1cnnn1 + chlorine, ClCl ⇌ C[Si](C)(C)n1nnnc1Cl + hydrogen chloride, Cl: -1.125 | -1.087 | 18.4
Cn1cnc(C(N)=O)n1 + nitric acid, O[N+](=O)[O-] ⇌ Cn1nc(C(N)=O)nc1[N+](=O)[O-] + water, O: -0.884 | -0.806 | 13.6
Cn1cnc(C(N)=O)n1 + chlorine, ClCl ⇌ NC(=O)c1ncn(CCl)n1 + hydrogen chloride, Cl: -1.097 | -1.063 | 18.0
Cn1cnc(C(N)=O)n1 + water, O ⇌ Cn1cnc(C(=O)O)n1 + ammonia, N: 0.178 | 0.202 | -3.4
Cn1cnc(C(N)=O)n1 + chlorine, ClCl ⇌ Cn1nc(C(N)=O)nc1Cl + hydrogen chloride, Cl: -1.143 | -1.131 | 19.1
COC(Cl)Cc1ccc(F)cc1 ⇌ COC=Cc1ccc(F)cc1 + hydrogen chloride, Cl: 0.632 | 0.176 | -3.0
COC(Cl)Cc1ccc(F)cc1 + chlorine, ClCl ⇌ COC(Cl)Cc1ccc(F)cc1Cl + hydrogen chloride, Cl: -1.268 | -1.229 | 20.8
COC(Cl)Cc1ccc(F)cc1 + water, O ⇌ COC(O)Cc1ccc(F)cc1 + hydrogen chloride, Cl: 0.017 | 0.051 | -0.9
COC(Cl)Cc1ccc(F)cc1 + methane, C ⇌ COC(C)Cl + Cc1ccc(F)cc1: 0.113 | -0.009 | 0.2
COC(Cl)Cc1ccc(F)cc1 + nitric acid, O[N+](=O)[O-] ⇌ COC(Cl)Cc1ccc(F)c([N+](=O)[O-])c1 + water, O: -1.012 | -0.940 | 15.9
COC(Cl)Cc1ccc(F)cc1 + chlorine, ClCl ⇌ Fc1ccc(CC(Cl)OCCl)cc1 + hydrogen chloride, Cl: -1.329 | -1.282 | 21.7
COC(Cl)Cc1ccc(F)cc1 + chlorine, ClCl ⇌ COC(Cl)Cc1ccc(F)c(Cl)c1 + hydrogen chloride, Cl: -1.159 | -1.125 | 19.0
COC(Cl)Cc1ccc(F)cc1 + nitric acid, O[N+](=O)[O-] ⇌ COC(Cl)Cc1ccc(F)cc1[N+](=O)[O-] + water, O: -1.173 | -1.082 | 18.3
COC1CC(C#N)CN1 + chlorine, ClCl ⇌ COC1CC(C#N)C(Cl)N1 + hydrogen chloride, Cl: -1.387 | -1.340 | 22.7
COC1CC(C#N)CN1 + chlorine, ClCl ⇌ COC1(Cl)CC(C#N)CN1 + hydrogen chloride, Cl: -1.495 | -1.459 | 24.7
COC1CC(C#N)CN1 + water, O ⇌ COC1CC(C(N)=O)CN1: -0.841 | -0.322 | 5.4
COC1CC(C#N)CN1 + methane, C ⇌ hydrogen cyanide, C#N + COC1CC(C)CN1: 0.403 | 0.399 | -6.7
O=C1CC(F)CN1c1ccccc1 + chlorine, ClCl ⇌ O=C1C(Cl)C(F)CN1c1ccccc1 + hydrogen chloride, Cl: -1.105 | -1.073 | 18.1
O=C1CC(F)CN1c1ccccc1 + chlorine, ClCl ⇌ O=C1CC(F)C(Cl)N1c1ccccc1 + hydrogen chloride, Cl: -1.343 | -1.309 | 22.1
O=C1CC(F)CN1c1ccccc1 + chlorine, ClCl ⇌ O=C1CC(F)CN1c1cccc(Cl)c1 + hydrogen chloride, Cl: -1.275 | -1.250 | 21.1
O=C1CC(F)CN1c1ccccc1 + nitric acid, O[N+](=O)[O-] ⇌ O=C1CC(F)CN1c1cccc([N+](=O)[O-])c1 + water, O: -1.336 | -1.268 | 21.4
O=C1CC(F)CN1c1ccccc1 + chlorine, ClCl ⇌ O=C1CC(F)CN1c1ccccc1Cl + hydrogen chloride, Cl: -1.163 | -1.151 | 19.5
O=C1CC(F)CN1c1ccccc1 + nitric acid, O[N+](=O)[O-] ⇌ O=C1CC(F)CN1c1ccc([N+](=O)[O-])cc1 + water, O: -1.342 | -1.277 | 21.6
CSc1ccc2nc(SC)[nH]c2c1 + chlorine, ClCl ⇌ CSc1ccc2nc(SCCl)[nH]c2c1 + hydrogen chloride, Cl: -1.081 | -1.046 | 17.7
CSc1ccc2nc(SC)[nH]c2c1 + hydrogen peroxide, OO ⇌ CSc1ccc2nc(S(C)=O)[nH]c2c1 + water, O: -2.093 | -2.018 | 34.1
CSc1ccc2nc(SC)[nH]c2c1 + hydrogen peroxide, OO ⇌ CSc1nc2ccc(S(C)=O)cc2[nH]1 + water, O: -2.273 | -2.206 | 37.3
CSc1ccc2nc(SC)[nH]c2c1 + nitric acid, O[N+](=O)[O-] ⇌ CSc1cc([N+](=O)[O-])c2nc(SC)[nH]c2c1 + water, O: -1.131 | -1.082 | 18.3
CSc1ccc2nc(SC)[nH]c2c1 + nitric acid, O[N+](=O)[O-] ⇌ CSc1nc2cc([N+](=O)[O-])c(SC)cc2[nH]1 + water, O: -1.139 | -1.078 | 18.2
CSc1ccc2nc(SC)[nH]c2c1 + chlorine, ClCl ⇌ CSc1cc(Cl)c2nc(SC)[nH]c2c1 + hydrogen chloride, Cl: -1.230 | -1.207 | 20.4
CSc1ccc2nc(SC)[nH]c2c1 + chlorine, ClCl ⇌ CSc1nc2ccc(SC)c(Cl)c2[nH]1 + hydrogen chloride, Cl: -1.261 | -1.242 | 21.0
CSc1ccc2nc(SC)[nH]c2c1 + chlorine, ClCl ⇌ CSc1nc2ccc(SCCl)cc2[nH]1 + hydrogen chloride, Cl: -1.205 | -1.171 | 19.8
C=CCC(=O)c1cccc(F)c1 + bromine, BrBr ⇌ O=C(CC(Br)CBr)c1cccc(F)c1: -1.293 | -0.766 | 12.9
C=CCC(=O)c1cccc(F)c1 + hydrogen chloride, Cl ⇌ CC(Cl)CC(=O)c1cccc(F)c1: -0.792 | -0.305 | 5.2
C=CCC(=O)c1cccc(F)c1 + hydrogen, [H][H] ⇌ C=CCC(O)c1cccc(F)c1: -0.621 | -0.233 | 3.9
C=CCC(=O)c1cccc(F)c1 + hydrogen chloride, Cl ⇌ O=C(CCCCl)c1cccc(F)c1: -0.717 | -0.225 | 3.8
C=CCC(=O)c1cccc(F)c1 + chlorine, ClCl ⇌ C=CCC(=O)c1ccc(Cl)c(F)c1 + hydrogen chloride, Cl: -1.153 | -1.129 | 19.1
C=CCC(=O)c1cccc(F)c1 + methane, C ⇌ C=CCC=O + Cc1cccc(F)c1: 0.425 | 0.275 | -4.6
C=CCC(=O)c1cccc(F)c1 + chlorine, ClCl ⇌ C=CCC(=O)c1cccc(F)c1Cl + hydrogen chloride, Cl: -0.979 | -0.950 | 16.1
C=CCC(=O)c1cccc(F)c1 + methanol, CO ⇌ C=CCC(O)(OC)c1cccc(F)c1: -0.444 | 0.143 | -2.4
Nc1nc(CO)ns1 + chlorine, ClCl ⇌ Nc1nc(C(O)Cl)ns1 + hydrogen chloride, Cl: -1.365 | -1.325 | 22.4
Nc1nc(CO)ns1 ⇌ Nc1nc(C=O)ns1 + hydrogen, [H][H]: 0.908 | 0.545 | -9.2
CCc1oc(C=O)cc1C(C)C + methane, C ⇌ formaldehyde, C=O + CCc1oc(C)cc1C(C)C: 0.486 | 0.418 | -7.1
CCc1oc(C=O)cc1C(C)C + water, O ⇌ CCc1oc(C(O)O)cc1C(C)C: -0.085 | 0.398 | -6.7
CCc1oc(C=O)cc1C(C)C + nitric acid, O[N+](=O)[O-] ⇌ CCc1oc(C=O)c([N+](=O)[O-])c1C(C)C + water, O: -0.977 | -0.897 | 15.2
CCc1oc(C=O)cc1C(C)C + methane, C ⇌ propane, CCC + CCc1oc(C=O)cc1C: 0.177 | 0.079 | -1.3
CCc1oc(C=O)cc1C(C)C + chlorine, ClCl ⇌ CCc1oc(C=O)cc1C(C)CCl + hydrogen chloride, Cl: -1.250 | -1.215 | 20.5
CCc1oc(C=O)cc1C(C)C + chlorine, ClCl ⇌ CC(C)c1cc(C=O)oc1C(C)Cl + hydrogen chloride, Cl: -1.250 | -1.209 | 20.4
CCc1oc(C=O)cc1C(C)C + methylamine, CN ⇌ CCc1oc(C=NC)cc1C(C)C + water, O: -0.215 | -0.164 | 2.8
CCc1oc(C=O)cc1C(C)C + hydrogen, [H][H] ⇌ CCc1oc(CO)cc1C(C)C: -0.621 | -0.265 | 4.5
NCCC#CC[N+](=O)[O-] + methane, C ⇌ CC#CCCN + nitromethane, C[N+](=O)[O-]: 0.011 | -0.134 | 2.3
NCCC#CC[N+](=O)[O-] + chlorine, ClCl ⇌ NCC(Cl)C#CC[N+](=O)[O-] + hydrogen chloride, Cl: -1.185 | -1.155 | 19.5
NCCC#CC[N+](=O)[O-] + methane, C ⇌ C#CCCN + CC[N+](=O)[O-]: 0.095 | 0.013 | -0.2
NCCC#CC[N+](=O)[O-] + chlorine, ClCl ⇌ NC(Cl)CC#CC[N+](=O)[O-] + hydrogen chloride, Cl: -1.528 | -1.488 | 25.1
NCCC#CC[N+](=O)[O-] + hydrogen, [H][H] ⇌ NCCC=CC[N+](=O)[O-]: -1.804 | -1.370 | 23.2
NCCC#CC[N+](=O)[O-] + 3 hydrogen, [H][H] ⇌ NCC#CCCN + 2 water, O: -4.566 | -4.435 | 75.0